# Conformers (computed, isolated molecules, atoms numbered as in the SMILES, hydrogens last, machine-learned potential, ±0.1 kcal/mol)

## CCCc1cccc(C(=O)O)c1

conformer,shape,energy above the lowest (kcal/mol)
1,C1-C2-C3-C4 180°; C2-C3-C4-C5 -89°; C7-C8-C9-O10 180°; C8-C9-O11-H23 180°,0.00
2,C1-C2-C3-C4 64°; C2-C3-C4-C5 -104°; C7-C8-C9-O10 179°; C8-C9-O11-H23 -180°,0.05
3,C1-C2-C3-C4 179°; C2-C3-C4-C5 -90°; C7-C8-C9-O10 -1°; C8-C9-O11-H23 -180°,0.07
4,C1-C2-C3-C4 64°; C2-C3-C4-C5 -104°; C7-C8-C9-O10 -1°; C8-C9-O11-H23 180°,0.11
5,C1-C2-C3-C4 -64°; C2-C3-C4-C5 -74°; C7-C8-C9-O10 -1°; C8-C9-O11-H23 180°,0.12

## C=C[C@H]1C[C@@H](O)C(=O)O1

conformer,shape,energy above the lowest (kcal/mol)
1,C1-C2-C3-C4 118°; C4-C5-O6-H17 144°,0.00
2,C1-C2-C3-C4 -115°; C4-C5-O6-H17 144°,0.35
3,C1-C2-C3-C4 124°; C4-C5-O6-H17 170°,2.01
4,C1-C2-C3-C4 0°; C4-C5-O6-H17 165°,3.55

## O[C@@H](CCF)[C@H](O)c1ccc(F)cc1

conformer,shape,energy above the lowest (kcal/mol)
1,H15-O1-C2-C3 42°; O1-C2-C3-C4 -71°; C2-C3-C4-F5 60°; O1-C2-C6-O7 -59°; C2-C6-O7-H22 48°; hydrogen bond O7-H···O1 2.21 Å,0.00
2,H15-O1-C2-C3 -180°; O1-C2-C3-C4 -65°; C2-C3-C4-F5 -66°; O1-C2-C6-O7 55°; C2-C6-O7-H22 -171°,1.06
3,H15-O1-C2-C3 -174°; O1-C2-C3-C4 -160°; C2-C3-C4-F5 -66°; O1-C2-C6-O7 55°; C2-C6-O7-H22 -173°; hydrogen bond O1-H···O7 2.17 Å,1.68
4,H15-O1-C2-C3 -22°; O1-C2-C3-C4 62°; C2-C3-C4-F5 -61°; O1-C2-C6-O7 -55°; C2-C6-O7-H22 53°,2.01

## CC(=O)OC[C@H](C#N)[Si](C)(C)C

conformer,shape,energy above the lowest (kcal/mol)
1,C1-C2-O4-C5 178°; C2-O4-C5-C6 -78°; O4-C5-C6-C7 -61°; C5-C6-Si9-C10 58°,0.00
2,C1-C2-O4-C5 177°; C2-O4-C5-C6 77°; O4-C5-C6-C7 172°; C5-C6-Si9-C10 170°,0.72
3,C1-C2-O4-C5 -179°; C2-O4-C5-C6 177°; O4-C5-C6-C7 -63°; C5-C6-Si9-C10 -179°,0.82
4,C1-C2-O4-C5 180°; C2-O4-C5-C6 179°; O4-C5-C6-C7 71°; C5-C6-Si9-C10 81°,1.04
5,C1-C2-O4-C5 -180°; C2-O4-C5-C6 -177°; O4-C5-C6-C7 178°; C5-C6-Si9-C10 160°,1.54

## O=C1C[C@H](Cl)CCN1Br

conformer,shape,energy above the lowest (kcal/mol)
1,differs in other angles,0.00
2,differs in other angles,0.34
3,differs in other angles,3.74
4,differs in other angles,4.57

## C=CC[C@](N)(C#N)[Si](C)(C)C

conformer,shape,energy above the lowest (kcal/mol)
1,C1-C2-C3-C4 -111°; C2-C3-C4-N5 64°; C3-C4-N5-H17 -54°; C3-C4-Si8-C9 -53°,0.00
2,C1-C2-C3-C4 128°; C2-C3-C4-N5 179°; C3-C4-N5-H17 -57°; C3-C4-Si8-C9 78°,1.12
3,C1-C2-C3-C4 100°; C2-C3-C4-N5 57°; C3-C4-N5-H17 -63°; C3-C4-Si8-C9 -57°,1.47
4,C1-C2-C3-C4 -131°; C2-C3-C4-N5 -64°; C3-C4-N5-H17 -63°; C3-C4-Si8-C9 51°,2.12
5,C1-C2-C3-C4 -100°; C2-C3-C4-N5 -177°; C3-C4-N5-H17 -56°; C3-C4-Si8-C9 79°,2.12